Vibrations (computed, gas phase, harmonic)

**CP(C)[C@H](CS(C)(=O)=O)N=O, C5H12NO3PS**

Harmonic vibrations (cm^-1): 26, 38, 76, 117, 119, 166, 182, 194, 217, 224, 235, 261, 281, 316, 345, 364, 409, 466, 511, 645, 675, 693, 730, 742, 797, 830, 837, 889, 909, 952, 973, 974, 997, 1099, 1137, 1172, 1200, 1278, 1324, 1338, 1347, 1358, 1383, 1430, 1457, 1463, 1464, 1469, 1477, 1480, 1555, 3036, 3042, 3065, 3069, 3083, 3125, 3127, 3130, 3139, 3144, 3170, 3184
Zero-point energy: 466.2 kJ/mol
Entropy at 298.15 K (vibrations below 60 cm^-1 counted as 60): 490.7 J/(mol K)
Rotational constants (GHz): 1.598, 0.480, 0.453

**C=CO[C@H](S)/C=C/S(C)(=O)=O, C6H10O3S2**

Harmonic vibrations (cm^-1): 32, 58, 94, 103, 131, 166, 197, 203, 218, 246, 289, 312, 342, 398, 454, 498, 516, 561, 652, 689, 701, 773, 811, 846, 849, 927, 973, 979, 986, 990, 995, 1017, 1117, 1176, 1221, 1231, 1277, 1310, 1352, 1355, 1372, 1380, 1450, 1461, 1462, 1680, 1692, 2704, 3045, 3060, 3165, 3176, 3182, 3193, 3218, 3220, 3274
Zero-point energy: 411.4 kJ/mol
Entropy at 298.15 K (vibrations below 60 cm^-1 counted as 60): 473.3 J/(mol K)
Rotational constants (GHz): 1.724, 0.380, 0.343

**C=CO[C@H](S)/C=C\S(C)(=O)=O, C6H10O3S2**

Harmonic vibrations (cm^-1): 41, 58, 84, 121, 154, 174, 198, 223, 231, 257, 289, 345, 373, 395, 424, 491, 531, 605, 619, 673, 709, 734, 774, 829, 850, 887, 967, 980, 983, 993, 997, 1021, 1109, 1175, 1221, 1229, 1272, 1340, 1353, 1362, 1370, 1408, 1451, 1458, 1466, 1677, 1682, 2706, 3055, 3148, 3162, 3171, 3174, 3177, 3201, 3218, 3270
Zero-point energy: 411.9 kJ/mol
Entropy at 298.15 K (vibrations below 60 cm^-1 counted as 60): 467.2 J/(mol K)
Rotational constants (GHz): 1.556, 0.482, 0.457

**CC(=O)OCC(=O)N(C)CCl, C6H10ClNO3**

Harmonic vibrations (cm^-1): 39, 50, 65, 75, 97, 106, 125, 161, 246, 312, 325, 352, 404, 448, 528, 563, 593, 620, 683, 707, 836, 861, 937, 1009, 1032, 1051, 1072, 1114, 1149, 1156, 1221, 1272, 1311, 1319, 1349, 1383, 1411, 1445, 1467, 1471, 1481, 1484, 1488, 1505, 1531, 1768, 1814, 3041, 3067, 3073, 3117, 3119, 3134, 3143, 3161, 3185, 3209
Zero-point energy: 434.8 kJ/mol
Entropy at 298.15 K (vibrations below 60 cm^-1 counted as 60): 474.1 J/(mol K)
Rotational constants (GHz): 2.303, 0.435, 0.409

**CO[C@]1([Si](C)(C)C)OC[C@H]2CCCC[C@H]21, C12H24O2Si**

Harmonic vibrations (cm^-1): 50, 76, 84, 116, 132, 139, 147, 152, 173, 180, 200, 208, 216, 230, 251, 259, 288, 306, 321, 338, 363, 376, 466, 484, 577, 614, 637, 645, 684, 698, 703, 766, 769, 792, 814, 832, 862, 864, 868, 873, 902, 918, 940, 963, 992, 1000, 1046, 1060, 1068, 1101, 1112, 1127, 1144, 1167, 1173, 1186, 1217, 1219, 1232, 1269, 1283, 1284, 1287, 1292, 1314, 1338, 1341, 1356, 1372, 1387, 1390, 1400, 1416, 1457, 1463, 1464, 1469, 1470, 1477, 1481, 1489, 1495, 1498, 1500, 1508, 1520, 1532, 3016, 3022, 3024, 3025, 3027, 3027, 3029, 3030, 3039, 3062, 3064, 3070, 3076, 3080, 3083, 3090, 3095, 3105, 3108, 3110, 3118, 3124, 3129, 3135
Zero-point energy: 905.3 kJ/mol
Entropy at 298.15 K (vibrations below 60 cm^-1 counted as 60): 553.7 J/(mol K)
Rotational constants (GHz): 0.850, 0.429, 0.350

**CO[C@]1([Si](C)(C)C)OC[C@@H]2CCCC[C@@H]21, C12H24O2Si**

Harmonic vibrations (cm^-1): 40, 56, 84, 116, 122, 126, 137, 149, 168, 179, 180, 191, 207, 218, 235, 242, 248, 296, 330, 351, 382, 398, 479, 504, 563, 595, 640, 683, 701, 703, 713, 726, 767, 769, 786, 818, 861, 865, 868, 872, 914, 947, 960, 968, 995, 1015, 1047, 1071, 1088, 1104, 1120, 1136, 1140, 1164, 1168, 1184, 1221, 1236, 1252, 1279, 1285, 1286, 1288, 1295, 1313, 1329, 1342, 1351, 1371, 1374, 1385, 1391, 1405, 1456, 1459, 1463, 1466, 1471, 1472, 1478, 1491, 1499, 1505, 1509, 1517, 1520, 1521, 3015, 3023, 3025, 3026, 3029, 3031, 3034, 3038, 3043, 3046, 3061, 3068, 3083, 3086, 3092, 3104, 3106, 3110, 3112, 3114, 3114, 3117, 3128, 3134
Zero-point energy: 905.3 kJ/mol
Entropy at 298.15 K (vibrations below 60 cm^-1 counted as 60): 560.9 J/(mol K)
Rotational constants (GHz): 0.872, 0.404, 0.366